# Conformers (calculated, isolated molecules, atoms numbered as in the SMILES, hydrogens last, ±0.1 kcal/mol)

## CC(=O)C/C=C/Cl

conformer,shape,ΔE (kcal/mol)
1,C1-C2-C4-C5 173°; C2-C4-C5-C6 -129°,0.00
2,C1-C2-C4-C5 -85°; C2-C4-C5-C6 116°,0.12
3,C1-C2-C4-C5 -73°; C2-C4-C5-C6 -109°,0.67
4,C1-C2-C4-C5 -85°; C2-C4-C5-C6 -21°,1.09

14
CC(=O)C/C=C/Cl conformer 1, 0.00 kcal/mol
C -1.43 1.74 0.73
C -0.99 0.58 -0.13
O -1.76 -0.02 -0.85
C 0.48 0.20 -0.04
C 0.81 -1.05 -0.79
C 1.48 -2.05 -0.23
Cl 1.88 -3.49 -1.07
H -0.80 2.61 0.52
H -2.47 1.97 0.53
H -1.30 1.49 1.78
H 1.04 1.05 -0.45
H 0.77 0.13 1.01
H 0.47 -1.13 -1.81
H 1.83 -2.03 0.80

14
CC(=O)C/C=C/Cl conformer 2, 0.12 kcal/mol
C -1.35 -0.99 -0.97
C -0.73 -1.09 0.40
O -0.61 -2.14 0.99
C -0.21 0.20 1.01
C 1.19 0.46 0.50
C 1.49 1.51 -0.25
Cl 3.08 1.79 -0.85
H -1.53 -1.98 -1.37
H -0.71 -0.42 -1.63
H -2.30 -0.46 -0.88
H -0.20 0.08 2.09
H -0.86 1.03 0.74
H 1.95 -0.26 0.76
H 0.78 2.27 -0.53

14
CC(=O)C/C=C/Cl conformer 3, 0.67 kcal/mol
C -0.09 -2.05 0.34
C 0.44 -1.02 -0.63
O 0.53 -1.24 -1.81
C 0.87 0.31 -0.04
C -0.31 1.13 0.38
C -0.68 2.22 -0.29
Cl -2.05 3.17 0.17
H -0.52 -2.89 -0.21
H -0.84 -1.61 1.00
H 0.73 -2.40 0.97
H 1.51 0.13 0.83
H 1.45 0.84 -0.80
H -0.89 0.82 1.24
H -0.16 2.59 -1.15

14
CC(=O)C/C=C/Cl conformer 4, 1.09 kcal/mol
C -1.35 1.13 -0.70
C -0.43 -0.01 -1.05
O 0.18 -0.04 -2.09
C -0.29 -1.11 -0.02
C 0.75 -0.78 1.01
C 1.72 0.11 0.82
Cl 2.91 0.44 2.03
H -2.39 0.77 -0.75
H -1.22 1.95 -1.39
H -1.18 1.46 0.32
H -1.25 -1.26 0.48
H -0.03 -2.03 -0.54
H 0.71 -1.32 1.95
H 1.86 0.68 -0.08

## CC(=O)C/C=C\Cl

conformer,shape,ΔE (kcal/mol)
1,C1-C2-C4-C5 172°; C2-C4-C5-C6 -162°,0.00
2,C1-C2-C4-C5 172°; C2-C4-C5-C6 -152°,0.04
3,C1-C2-C4-C5 -86°; C2-C4-C5-C6 106°,0.19
4,C1-C2-C4-C5 -36°; C2-C4-C5-C6 -86°,1.73

14
CC(=O)C/C=C\Cl conformer 1, 0.00 kcal/mol
C -0.83 -0.23 2.20
C -0.91 -0.39 0.70
O -1.78 -1.02 0.17
C 0.19 0.31 -0.08
C 0.18 -0.03 -1.54
C 1.20 0.17 -2.37
Cl 2.69 0.87 -1.87
H 0.03 -0.80 2.57
H -1.74 -0.61 2.66
H -0.68 0.81 2.48
H 0.05 1.39 0.06
H 1.15 0.09 0.37
H -0.72 -0.47 -1.93
H 1.17 -0.09 -3.42

14
CC(=O)C/C=C\Cl conformer 2, 0.04 kcal/mol
C 2.31 -0.39 0.26
C 1.11 0.39 -0.22
O 1.21 1.50 -0.68
C -0.22 -0.33 -0.12
C -1.39 0.55 -0.42
C -2.61 0.41 0.07
Cl -3.06 -0.87 1.15
H 3.21 0.19 0.09
H 2.37 -1.34 -0.26
H 2.21 -0.61 1.32
H -0.19 -1.17 -0.82
H -0.31 -0.78 0.87
H -1.21 1.39 -1.08
H -3.43 1.07 -0.16

14
CC(=O)C/C=C\Cl conformer 3, 0.19 kcal/mol
C 1.72 0.17 0.71
C 0.50 -0.64 1.06
O 0.25 -1.00 2.19
C -0.44 -0.98 -0.09
C -1.40 0.15 -0.27
C -1.38 1.06 -1.24
Cl -0.21 1.07 -2.52
H 2.42 -0.46 0.17
H 2.20 0.54 1.62
H 1.45 0.99 0.05
H 0.13 -1.14 -1.01
H -0.97 -1.89 0.17
H -2.17 0.26 0.48
H -2.10 1.86 -1.32

14
CC(=O)C/C=C\Cl conformer 4, 1.73 kcal/mol
C -1.37 1.09 0.58
C -0.75 -0.19 1.08
O -1.37 -0.97 1.76
C 0.71 -0.46 0.71
C 1.11 0.02 -0.65
C 0.96 -0.68 -1.77
Cl 0.27 -2.26 -1.81
H -0.69 1.93 0.74
H -2.31 1.27 1.08
H -1.53 1.02 -0.50
H 1.31 0.06 1.46
H 0.87 -1.53 0.82
H 1.54 1.01 -0.76
H 1.26 -0.32 -2.74

## CC(=O)C/C=C/NC(C)=O

conformer,shape,ΔE (kcal/mol)
1,C1-C2-C4-C5 167°; C2-C4-C5-C6 -127°; C5-C6-N7-C8 179°; C6-N7-C8-C9 -179°,0.00
2,C1-C2-C4-C5 -167°; C2-C4-C5-C6 131°; C5-C6-N7-C8 -179°; C6-N7-C8-C9 -177°,0.00
3,C1-C2-C4-C5 89°; C2-C4-C5-C6 -114°; C5-C6-N7-C8 -180°; C6-N7-C8-C9 178°,0.13
4,C1-C2-C4-C5 -70°; C2-C4-C5-C6 -106°; C5-C6-N7-C8 178°; C6-N7-C8-C9 -179°,1.44
5,C1-C2-C4-C5 173°; C2-C4-C5-C6 -126°; C5-C6-N7-C8 -179°; C6-N7-C8-C9 0°,1.90

## CC(=O)C/C=C/N[N+](=O)[O-]

conformer,shape,ΔE (kcal/mol)
1,C1-C2-C4-C5 -170°; C2-C4-C5-C6 131°; C5-C6-N7-N8 158°; C6-N7-N8-O9 -162°,0.00
2,C1-C2-C4-C5 90°; C2-C4-C5-C6 -112°; C5-C6-N7-N8 157°; C6-N7-N8-O9 20°,0.58

18
CC(=O)C/C=C/N[N+](=O)[O-] conformer 1, 0.00 kcal/mol
C 1.35 -3.05 0.49
C 0.50 -2.04 -0.23
O -0.51 -2.35 -0.83
C 0.98 -0.60 -0.17
C -0.02 0.38 -0.68
C -0.36 1.47 0.00
N -1.26 2.42 -0.50
N -1.92 3.26 0.37
O -2.91 3.81 -0.09
O -1.44 3.42 1.47
H 1.29 -2.88 1.56
H 1.01 -4.06 0.26
H 2.40 -2.94 0.20
H 1.28 -0.36 0.85
H 1.90 -0.57 -0.76
H -0.49 0.15 -1.63
H 0.06 1.73 0.96
H -1.86 2.20 -1.28

18
CC(=O)C/C=C/N[N+](=O)[O-] conformer 2, 0.58 kcal/mol
C 1.21 2.45 0.14
C 1.93 1.16 0.44
O 3.08 0.97 0.12
C 1.13 0.08 1.14
C 0.46 -0.78 0.11
C -0.86 -0.80 -0.07
N -1.46 -1.53 -1.10
N -2.78 -1.91 -0.99
O -3.48 -1.30 -0.20
O -3.13 -2.80 -1.75
H 0.99 2.96 1.08
H 1.82 3.08 -0.49
H 0.26 2.24 -0.34
H 1.82 -0.52 1.74
H 0.37 0.52 1.80
H 1.12 -1.36 -0.54
H -1.55 -0.24 0.53
H -0.95 -2.22 -1.62